Bond lengths and angles, calculated (isolated molecules, atoms numbered as in the SMILES, hydrogens last):

COc1ccc(-c2ccc(OC(C)=O)[nH]2)cc1

bond: length (Å)
C1-O2: 1.413
O2-C3: 1.360
C3:C4: 1.390
C4:C5: 1.395
C5:C6: 1.392
C6-C7: 1.459
C7:C8: 1.378
C8:C9: 1.422
C9:C10: 1.368
C10-O11: 1.374
O11-C12: 1.350
C12-C13: 1.497
C12=O14: 1.205
C10:N15: 1.362
C6:C16: 1.402
C16:C17: 1.381
C17:C3: 1.397
N15:C7: 1.377
C1-H18: 1.091
C1-H19: 1.092
C1-H20: 1.085
C4-H21: 1.079
C5-H22: 1.082
C8-H23: 1.076
C9-H24: 1.075
C13-H25: 1.088
C13-H26: 1.088
C13-H27: 1.083
N15-H28: 1.004
C16-H29: 1.081
C17-H30: 1.080

angle: value (degrees)
C1-O2-C3: 116.8
O2-C3-C4: 124.6
O2-C3-C17: 115.8
C4-C3-C17: 119.6
C3-C4-C5: 119.6
C4-C5-C6: 121.6
C5-C6-C7: 122.0
C5-C6-C16: 117.9
C7-C6-C16: 120.2
C6-C7-C8: 130.9
C6-C7-N15: 121.8
C8-C7-N15: 107.3
C7-C8-C9: 108.3
C8-C9-C10: 105.9

C/C=C(/C)Cl

bond: length (Å)
C1-C2: 1.491
C2=C3: 1.332
C3-C4: 1.492
C3-Cl5: 1.744
C1-H6: 1.086
C1-H7: 1.091
C1-H8: 1.090
C2-H9: 1.084
C4-H10: 1.088
C4-H11: 1.089
C4-H12: 1.089

angle: value (degrees)
C1-C2-C3: 127.4
C2-C3-C4: 125.6
C2-C3-Cl5: 121.0
C4-C3-Cl5: 113.3